Calculated positions (Å), relaxed molecules. Atoms in the order of the SMILES, hydrogens last

atom,x (Å),y (Å),z (Å)
C1,-2.208,-0.764,-2.406
P2,-0.832,-1.747,-1.704
C3,0.533,-0.533,-1.876
C4,-1.236,-1.624,0.121
N5,-0.413,-2.608,0.824
C6,-1.012,-0.223,0.655
O7,-1.779,0.696,0.399
N8,0.104,-0.073,1.402
C9,0.534,1.223,1.871
C10,1.384,1.930,0.856
C11,2.585,2.660,1.252
O12,2.681,1.363,0.656
H13,-2.309,0.197,-1.902
H14,-3.140,-1.319,-2.313
H15,-2.011,-0.610,-3.466
H16,0.217,0.476,-1.609
H17,0.860,-0.537,-2.915
H18,1.380,-0.823,-1.256
H19,-2.314,-1.807,0.186
H20,-0.366,-3.465,0.288
H21,-0.808,-2.832,1.728
H22,0.716,-0.873,1.459
H23,1.104,1.089,2.790
H24,-0.355,1.816,2.083
H25,0.882,2.216,-0.061
H26,2.858,2.700,2.299
H27,2.944,3.474,0.634

Bonds of each atom but hydrogen, with their lengths:
C1: P2 1.831, H13 1.090, H14 1.089, H15 1.089
P2: C1 1.831, C3 1.835, C4 1.873
C3: P2 1.835, H16 1.091, H17 1.089, H18 1.089
C4: P2 1.873, N5 1.463, C6 1.516, H19 1.095
N5: C4 1.463, H20 1.012, H21 1.012
C6: C4 1.516, O7 1.224, N8 1.351
O7: C6 1.224
N8: C6 1.351, C9 1.444, H22 1.009
C9: N8 1.444, C10 1.501, H23 1.090, H24 1.089
C10: C9 1.501, C11 1.460, O12 1.430, H25 1.084
C11: C10 1.460, O12 1.431, H26 1.083, H27 1.083
O12: C10 1.430, C11 1.431

Double bond: C6=O7

SMILES: CP(C)[C@@H](N)C(=O)NC[C@H]1CO1

atom,x (Å),y (Å),z (Å)
C1,-3.188,-0.176,-1.202
O2,-2.313,0.482,-2.119
C3,-1.096,0.786,-1.636
C4,-0.253,1.419,-2.716
F5,0.290,2.606,-2.259
N6,-0.773,0.536,-0.440
C7,0.566,0.847,0.016
C8,1.047,-0.144,1.045
C9,0.223,-1.110,1.607
C10,0.755,-1.980,2.554
N11,2.022,-1.953,2.969
C12,2.806,-1.017,2.424
C13,2.372,-0.105,1.474
H14,-4.102,-0.360,-1.755
H15,-3.376,0.459,-0.340
H16,-2.746,-1.110,-0.861
H17,-0.870,1.633,-3.584
H18,0.566,0.758,-2.997
H19,1.299,0.888,-0.795
H20,0.556,1.841,0.470
H21,-0.812,-1.182,1.309
H22,0.128,-2.741,3.001
H23,3.834,-1.001,2.765
H24,3.063,0.624,1.070

Bonds of each atom but hydrogen, with their lengths:
C1: O2 1.428, H14 1.084, H15 1.087, H16 1.088
O2: C1 1.428, C3 1.344
C3: O2 1.344, C4 1.509, N6 1.264
C4: C3 1.509, F5 1.383, H17 1.086, H18 1.089
F5: C4 1.383
N6: C3 1.264, C7 1.448
C7: N6 1.448, C8 1.507, H19 1.094, H20 1.093
C8: C7 1.507, C9 1.389, C13 1.393
C9: C8 1.389, C10 1.392, H21 1.079
C10: C9 1.392, N11 1.334, H22 1.083
N11: C10 1.334, C12 1.337
C12: N11 1.337, C13 1.387, H23 1.083
C13: C8 1.393, C12 1.387, H24 1.083

Double bond: C3=N6
Aromatic bonds: C8:C9, C8:C13, C9:C10, C10:N11, N11:C12, C12:C13

SMILES: CO/C(CF)=N/Cc1ccncc1

atom,x (Å),y (Å),z (Å)
C1,2.419,2.293,0.647
C2,1.246,1.827,1.067
C3,0.494,0.693,0.435
O4,1.217,0.250,-0.704
C5,0.463,-0.629,-1.525
C6,-0.540,0.124,-2.345
C7,-1.871,0.023,-2.287
C8,-2.645,-0.873,-1.383
Cl9,-3.798,0.106,-0.411
C10,0.298,-0.435,1.429
C11,-0.912,-0.692,1.929
C12,1.527,-1.199,1.817
H13,2.901,3.112,1.160
H14,2.909,1.868,-0.216
H15,0.760,2.258,1.935
H16,-0.495,1.059,0.129
H17,-0.003,-1.411,-0.920
H18,1.189,-1.104,-2.183
H19,-0.115,0.837,-3.039
H20,-2.472,0.644,-2.940
H21,-2.023,-1.408,-0.673
H22,-3.257,-1.578,-1.938
H23,-1.059,-1.467,2.670
H24,-1.781,-0.127,1.618
H25,1.295,-1.952,2.566
H26,1.966,-1.689,0.947
H27,2.287,-0.525,2.213

Bonds of each atom but hydrogen, with their lengths:
C1: C2 1.330, H13 1.080, H14 1.080
C2: C1 1.330, C3 1.500, H15 1.084
C3: C2 1.500, O4 1.420, C10 1.516, H16 1.098
O4: C3 1.420, C5 1.420
C5: O4 1.420, C6 1.498, H17 1.093, H18 1.089
C6: C5 1.498, C7 1.336, H19 1.082
C7: C6 1.336, C8 1.490, H20 1.083
C8: C7 1.490, Cl9 1.798, H21 1.085, H22 1.086
Cl9: C8 1.798
C10: C3 1.516, C11 1.334, C12 1.498
C11: C10 1.334, H23 1.082, H24 1.082
C12: C10 1.498, H25 1.087, H26 1.091, H27 1.090

Double bonds: C1=C2, C6=C7, C10=C11

SMILES: C=C[C@@H](OC/C=C\CCl)C(=C)C

atom,x (Å),y (Å),z (Å)
O1,-3.862,0.802,-2.582
C2,-3.206,1.423,-1.487
C3,-1.775,0.953,-1.284
C4,-1.102,1.770,-0.185
C5,0.335,1.319,0.052
C6,0.416,-0.170,0.379
C7,1.848,-0.612,0.587
C8,2.125,-2.032,1.134
C9,3.298,-1.440,1.945
C10,2.643,-0.050,1.788
C11,-0.265,-0.988,-0.715
C12,-1.703,-0.534,-0.949
H13,-3.963,-0.130,-2.380
H14,-3.774,1.270,-0.561
H15,-3.217,2.490,-1.707
H16,-1.236,1.119,-2.223
H17,-1.126,2.831,-0.444
H18,-1.674,1.657,0.742
H19,0.926,1.511,-0.850
H20,0.787,1.901,0.857
H21,-0.126,-0.343,1.318
H22,2.417,-0.457,-0.336
H23,2.338,-2.829,0.425
H24,1.313,-2.348,1.793
H25,4.231,-1.500,1.387
H26,3.463,-1.815,2.952
H27,3.291,0.808,1.623
H28,1.971,0.164,2.622
H29,-0.240,-2.048,-0.456
H30,0.304,-0.874,-1.643
H31,-2.293,-0.721,-0.045
H32,-2.144,-1.128,-1.753

Bonds of each atom but hydrogen, with their lengths:
O1: C2 1.420, H13 0.959
C2: O1 1.420, C3 1.520, H14 1.097, H15 1.089
C3: C2 1.520, C4 1.526, C12 1.526, H16 1.095
C4: C3 1.526, C5 1.525, H17 1.092, H18 1.095
C5: C4 1.525, C6 1.527, H19 1.095, H20 1.091
C6: C5 1.527, C7 1.513, C11 1.526, H21 1.098
C7: C6 1.513, C8 1.547, C10 1.546, H22 1.095
C8: C7 1.547, C9 1.544, H23 1.088, H24 1.092
C9: C8 1.544, C10 1.545, H25 1.089, H26 1.087
C10: C7 1.546, C9 1.545, H27 1.088, H28 1.092
C11: C6 1.526, C12 1.526, H29 1.091, H30 1.095
C12: C3 1.526, C11 1.526, H31 1.096, H32 1.093

SMILES: OC[C@H]1CC[C@H](C2CCC2)CC1

atom,x (Å),y (Å),z (Å)
C1,1.256,-0.720,0.029
C2,-0.075,-0.541,-0.636
O3,-0.295,-0.696,-1.808
N4,-1.129,-0.242,0.270
C5,-1.474,0.934,0.516
Cl6,-0.726,2.363,-0.155
H7,1.556,0.220,0.491
H8,1.177,-1.468,0.816
H9,1.991,-1.024,-0.710
H10,-2.285,1.173,1.188

Bonds of each atom but hydrogen, with their lengths:
C1: C2 1.499, H7 1.090, H8 1.089, H9 1.086
C2: C1 1.499, O3 1.203, N4 1.422
O3: C2 1.203
N4: C2 1.422, C5 1.250
C5: N4 1.250, Cl6 1.747, H10 1.080
Cl6: C5 1.747

Double bonds: C2=O3, N4=C5

SMILES: CC(=O)/N=C\Cl

atom,x (Å),y (Å),z (Å)
C1,-2.081,-2.629,-1.022
C2,-1.128,-1.925,-0.805
C3,0.014,-1.061,-0.509
C4,-0.289,-0.123,0.633
N5,-0.933,1.150,0.289
C6,0.431,1.150,0.841
C7,1.491,1.635,-0.097
Cl8,3.054,0.850,0.278
H9,-2.916,-3.252,-1.224
H10,0.880,-1.674,-0.255
H11,0.268,-0.488,-1.400
H12,-0.635,-0.617,1.532
H13,-1.604,1.417,0.997
H14,0.562,1.463,1.870
H15,1.243,1.401,-1.126
H16,1.645,2.706,-0.002

Bonds of each atom but hydrogen, with their lengths:
C1: C2 1.205, H9 1.061
C2: C1 1.205, C3 1.462
C3: C2 1.462, C4 1.509, H10 1.091, H11 1.089
C4: C3 1.509, N5 1.468, C6 1.477, H12 1.083
N5: C4 1.468, C6 1.471, H13 1.011
C6: C4 1.477, N5 1.471, C7 1.496, H14 1.083
C7: C6 1.496, Cl8 1.789, H15 1.084, H16 1.086
Cl8: C7 1.789

Triple bond: C1#C2

SMILES: C#CC[C@@H]1N[C@@H]1CCl